## Computed reaction enthalpies from bond strengths (gas phase, 298.15 K, bond dissociation enthalpies in kJ/mol, from a machine-learned potential, ±3 kJ/mol)

c1ccc(Cc2cncnc2)cc1 + chlorine (ClCl) → ClCc1cncnc1 + chlorobenzene (Clc1ccccc1)
Broken: C-C in c1ccc(Cc2cncnc2)cc1 381, Cl-Cl in chlorine (ClCl) 242
Formed: C-Cl in ClCc1cncnc1 297, C-Cl in chlorobenzene (Clc1ccccc1) 405
ΔH = 623 - 702 = -79 kJ/mol